Calculated geometry of C=C/C=N/Cc1ccncc1, C9H10N2 (isolated molecules, Å, at the energy minimum)

Rotational constants (GHz): 3.296, 0.460, 0.436

21
C=C/C=N/Cc1ccncc1 C9H10N2
H 4.431 -1.506 2.548
C 3.904 -1.179 1.665
H -1.514 0.736 1.435
H -3.878 0.014 1.209
C -3.016 -0.258 -1.899
C 2.759 -0.496 1.746
H 2.484 -0.314 -0.411
H -3.476 -0.559 -2.832
N -3.798 -0.302 -0.819
N 0.950 0.596 0.645
H 2.315 -0.241 2.699
C -1.684 0.136 -1.874
C 2.040 -0.055 0.558
C -1.916 0.469 0.469
C -1.111 0.515 -0.665
H -1.104 0.139 -2.787
H 0.866 0.613 -1.479
H 0.326 2.076 -0.647
C 0.320 0.984 -0.603
C -3.236 0.059 0.338
H 4.338 -1.427 0.705